Conformers, computed (gas phase, atoms numbered as in the SMILES, hydrogens last, ±0.1 kcal/mol)

NCCCCCc1ccccc1

conformer	shape	energy above the lowest (kcal/mol)
1	H13-N1-C2-C3 59°; N1-C2-C3-C4 180°; C2-C3-C4-C5 -179°; C3-C4-C5-C6 180°; C4-C5-C6-C7 63°	0.00
2	H13-N1-C2-C3 -71°; N1-C2-C3-C4 63°; C2-C3-C4-C5 177°; C3-C4-C5-C6 178°; C4-C5-C6-C7 63°	0.08
3	H13-N1-C2-C3 -55°; N1-C2-C3-C4 -55°; C2-C3-C4-C5 -61°; C3-C4-C5-C6 174°; C4-C5-C6-C7 -64°	0.09
4	H13-N1-C2-C3 -57°; N1-C2-C3-C4 -179°; C2-C3-C4-C5 -180°; C3-C4-C5-C6 -178°; C4-C5-C6-C7 180°	0.12
5	H13-N1-C2-C3 -175°; N1-C2-C3-C4 64°; C2-C3-C4-C5 -180°; C3-C4-C5-C6 179°; C4-C5-C6-C7 179°	0.23

O=C(Nc1cccnc1)c1nnsn1

conformer	shape	energy above the lowest (kcal/mol)
1	O1-C2-N3-C4 0°; C2-N3-C4-C5 -1°; O1-C2-C10-N11 -180°; hydrogen bond N3-H···N11 2.18 Å	0.00
2	O1-C2-N3-C4 0°; C2-N3-C4-C5 0°; O1-C2-C10-N11 0°	1.11
3	O1-C2-N3-C4 0°; C2-N3-C4-C5 179°; O1-C2-C10-N11 180°; hydrogen bond N3-H···N11 2.18 Å	1.22
4	O1-C2-N3-C4 0°; C2-N3-C4-C5 179°; O1-C2-C10-N11 0°	2.47